## Tautomeric equilibria (calculated, gas phase, 298.15 K, machine-learned potential, ±2 kJ/mol)

tautomer A                tautomer B                ΔH (A to B) (kJ/mol)  ΔG (A to B) (kJ/mol)
C=C(O)CNC(=O)C(N)C(=O)OC  COC(=O)C(N)C(=O)NCC(C)=O  -40.1                 -47.2
COC(=O)C(=N)C(O)NC=C(C)O  COC(=O)C(N)C(=O)NCC(C)=O  -131.6                -138.3
COC(O)C(=N)C(O)=NC=C(C)O  COC(=O)C(N)C(=O)NCC(C)=O  -148.2                -155.5
C=C(O)CNC(O)C(=N)C(=O)OC  COC(=O)C(N)C(=O)NCC(C)=O  -138.0                -145.0